Reaction enthalpies from bond strengths, calculated (isolated molecules, 298.15 K, bond dissociation enthalpies in kcal/mol, from a machine-learned potential, ±0.5 kcal/mol)

COC(C)(OC)P(C)C + chlorine, ClCl -> hydrogen chloride, Cl + COC(CCl)(OC)P(C)C: ΔH -25.9 kcal/mol
  broken: H-C in COC(C)(OC)P(C)C 100.3, Cl-Cl in chlorine, ClCl 57.8
  formed: H-Cl in hydrogen chloride, Cl 103.0, C-Cl in COC(CCl)(OC)P(C)C 81.0